**Calculated conformers (gas phase, atoms numbered as in the SMILES, hydrogens last, machine-learned potential, ±0.004 eV)**

ONC(F)(F)c1nnno1:

conformer: shape | relative energy (eV)
1: H11-O1-N2-C3 -108°; O1-N2-C3-F4 -173°; N2-C3-C6-N7 4° | 0.000
2: H11-O1-N2-C3 115°; O1-N2-C3-F4 48°; N2-C3-C6-N7 -33° | 0.013
3: H11-O1-N2-C3 112°; O1-N2-C3-F4 -77°; N2-C3-C6-N7 -127° | 0.032
4: H11-O1-N2-C3 -113°; O1-N2-C3-F4 66°; N2-C3-C6-N7 -126° | 0.068
5: H11-O1-N2-C3 -59°; O1-N2-C3-F4 175°; N2-C3-C6-N7 -89° | 0.174

O/N=C/[C@H]1NC[C@H]2CCCO[C@@H]21:

1: H13-O1-N2-C3 -178°; N2-C3-C4-N5 -4°; C6 on C7 equatorial; C4 on C12 equatorial; hydrogen bond N5-H···N2 2.23 Å | 0.000
2: H13-O1-N2-C3 -179°; N2-C3-C4-N5 124°; C6 on C7 equatorial; C4 on C12 equatorial | 0.027
3: H13-O1-N2-C3 179°; N2-C3-C4-N5 -123°; C6 on C7 equatorial; C4 on C12 equatorial | 0.110

Cc1cc(-c2ccco2)no1:

conformer: shape; relative energy (eV)
1: C3-C4-C5-C6 -180°; 0.000
2: C3-C4-C5-C6 0°; 0.059

CC(C)[C@]12CC[C@]1(Oc1cnncn1)[C@H](C=O)CCS2:

conformer: shape | relative energy (eV)
1: C1-C2-C4-C5 47°; C6-C7-O8-C9 -71°; C7-O8-C9-C10 177°; C7-C15-C16-O17 -131° | 0.000
2: C1-C2-C4-C5 165°; C6-C7-O8-C9 -70°; C7-O8-C9-C10 177°; C7-C15-C16-O17 -138° | 0.098
3: C1-C2-C4-C5 175°; C6-C7-O8-C9 -71°; C7-O8-C9-C10 176°; C7-C15-C16-O17 29°; C2 on C4 axial; C5 on C4 equatorial; C6 on C7 equatorial; O8 on C7 axial; C16 on C15 axial | 0.149
4: C1-C2-C4-C5 46°; C6-C7-O8-C9 -71°; C7-O8-C9-C10 177°; C7-C15-C16-O17 -131° | 0.214
5: C1-C2-C4-C5 -76°; C6-C7-O8-C9 -74°; C7-O8-C9-C10 4°; C7-C15-C16-O17 -130° | 0.217